A distorted molecule, calculated forces (eV/Å, ±0.009) and positions (Å). Atoms in the order of the SMILES, hydrogens last

## CC(C)(C)CSCCc1ccccc1

Energy above the relaxed shape: 2.550 eV

atom Fx Fy Fz x y z
C1 -0.355 2.869 2.687 2.986 -0.371 1.762
C2 -3.677 -2.977 2.180 1.786 0.427 1.243
C3 0.996 2.652 -2.385 0.988 1.006 2.496
C4 -0.997 1.363 3.002 2.097 1.423 0.203
C5 1.738 0.421 0.816 0.665 -0.603 0.658
S6 -1.651 -0.920 0.286 1.385 -1.393 -0.822
C7 0.027 2.016 -1.419 -0.073 -2.505 -1.195
C8 4.548 0.215 -1.248 -1.118 -1.827 -2.186
C9 0.084 -3.565 -0.731 -1.676 -0.567 -1.653
C10 1.641 2.712 -1.551 -1.193 0.619 -2.007
C11 4.276 4.803 -2.828 -1.788 1.714 -1.420
C12 -1.563 6.317 2.090 -2.750 1.649 -0.514
C13 -2.607 -5.718 1.918 -3.215 0.492 -0.170
C14 -2.666 -2.089 2.028 -2.674 -0.660 -0.745
H15 -0.907 -0.516 -0.746 3.719 0.319 2.304
H16 1.556 -1.651 -2.146 3.495 -0.746 0.970
H17 -0.258 -0.314 -0.400 2.735 -1.095 2.534
H18 0.011 0.221 0.304 1.658 1.761 2.908
H19 0.696 -0.689 0.082 0.074 1.582 2.187
H20 -0.252 -1.504 0.735 0.741 0.376 3.293
H21 1.514 0.952 0.301 2.622 2.186 0.706
H22 -1.335 0.130 -1.030 1.230 1.965 -0.051
H23 1.526 -0.946 -2.621 2.612 1.010 -0.561
H24 0.284 0.242 -0.582 0.436 -1.354 1.445
H25 0.227 0.043 -0.273 -0.259 -0.060 0.454
H26 -0.298 -0.146 1.270 -0.583 -2.770 -0.310
H27 0.489 -0.695 -0.412 0.282 -3.398 -1.649
H28 -1.710 -1.072 -0.419 -1.793 -2.590 -2.388
H29 -1.519 -0.098 1.889 -0.480 -1.661 -3.177
H30 -1.017 -0.179 0.865 -0.352 0.736 -2.740
H31 -1.127 -2.828 0.454 -1.342 2.817 -1.670
H32 0.784 -1.965 -1.099 -3.155 2.630 -0.017
H33 0.390 0.579 -0.218 -4.031 0.299 0.540
H34 1.150 2.337 -0.801 -3.129 -1.711 -0.427

Bond to hydrogen, length, relaxed length, force on H away from its neighbour:
C1–H15 1.143 1.091 -1.247
C1–H16 1.013 1.090 3.070
C1–H17 1.088 1.092 -0.015
C3–H18 1.090 1.091 0.275
C3–H19 1.124 1.092 -0.942
C3–H20 1.046 1.091 1.526
C4–H21 1.054 1.091 1.587
C4–H22 1.054 1.091 1.414
C4–H23 1.010 1.089 3.148
C5–H24 1.112 1.093 -0.634
C5–H25 1.091 1.089 -0.120
C7–H26 1.055 1.091 1.246
C7–H27 1.063 1.090 0.923
C8–H28 1.039 1.094 1.980
C8–H29 1.190 1.090 -2.401
C10–H30 1.122 1.083 -1.346
C11–H31 1.216 1.082 -3.073
C12–H32 1.172 1.082 -2.382
C13–H33 1.099 1.082 -0.532
C14–H34 1.189 1.084 -2.721